# Bond dissociation enthalpies of CC(=O)CS(=O)(=O)NCN(C)C (calculated, isolated molecules, 298.15 K, from a machine-learned potential, ±2 kJ/mol)

bond: radicals formed | bond dissociation enthalpy (kJ/mol)
- C-S: [CH2]C(C)=O + CN(C)CN[S](=O)=O | 285.7
- N-S: CC(=O)C[S](=O)=O + CN(C)C[NH] | 326.6
- C-N: [CH2]NS(=O)(=O)CC(C)=O + C[N]C | 327.4
- C-N: C[N]CNS(=O)(=O)CC(C)=O + methyl radical, [CH3] | 343.0
- C-C: acetyl radical, C[C]=O + [CH2]S(=O)(=O)NCN(C)C | 358.2
- C-N: CC(=O)CS([NH])(=O)=O + [CH2]N(C)C | 361.8
- C-C: methyl radical, [CH3] + CN(C)CNS(=O)(=O)C[C]=O | 366.3
- C-H: CC(=O)CS(=O)(=O)N[CH]N(C)C + hydrogen atom, [H] | 383.0
- C-H: [CH2]N(C)CNS(=O)(=O)CC(C)=O + hydrogen atom, [H] | 393.1
- C-H: [CH2]C(=O)CS(=O)(=O)NCN(C)C + hydrogen atom, [H] | 402.9
- C-H: CC(=O)[CH]S(=O)(=O)NCN(C)C + hydrogen atom, [H] | 415.8
- N-H: CC(=O)CS(=O)(=O)[N]CN(C)C + hydrogen atom, [H] | 431.9